## Calculated bonds broken and formed (isolated molecules, 298.15 K, bond dissociation enthalpies in kJ/mol, ±1.8 kJ/mol)

acetoxyacetylene, C#COC(C)=O + ammonia, N → methylamine, CN + C#COC=O: ΔH 82 kJ/mol
  broken: C-C in acetoxyacetylene, C#COC(C)=O 404, N-H in ammonia, N 449
  formed: C-N in methylamine, CN 352, C-H in C#COC=O 419

dimethylphosphinoacetylene, C#CP(C)C + hydrogen sulfide, S → methanethiol, CS + C#CPC: ΔH 45 kJ/mol
  broken: C-P in dimethylphosphinoacetylene, C#CP(C)C 295, S-H in hydrogen sulfide, S 380
  formed: C-S in methanethiol, CS 311, P-H in C#CPC 319